Bond lengths and angles of C=C(C)CO[SiH2][N+](=O)[O-], computed (gas phase, atoms numbered as in the SMILES, hydrogens last)

bond	length (Å)
C1=C2	1.335
C2-C3	1.498
C2-C4	1.500
C4-O5	1.440
O5-Si6	1.608
Si6-N7	1.848
N7=O8	1.232
N7-O9	1.229

angle	value (degrees)
C1-C2-C3	123.3
C1-C2-C4	120.0
C3-C2-C4	116.7
C2-C4-O5	111.7
C4-O5-Si6	126.3
O5-Si6-N7	110.0
Si6-N7-O8	113.9
Si6-N7-O9	121.6
O8-N7-O9	124.5